Heats of reaction, calculated (gas phase, 298.15 K, ±0.02 to 0.06 eV)

| reaction | heat of reaction (eV) |
| --- | --- |
| OCN=CCC(F)(F)F + C -> CC(F)(F)F + CC=NCO | -0.009 |
| OCN=CCC(F)(F)F + [H][H] -> OCNCCC(F)(F)F | -1.009 |
| CCNC(=O)C(CCN)C(C)(C)C + O -> CC(C)(C)C(CCN)C(=O)O + CCN | 0.301 |
| CCNC(=O)C(CCN)C(C)(C)C + C -> CC(C)(C)CCCN + CCNC(C)=O | 0.186 |
| CSC1CCCC(Br)N1CC1(Br)Cc2c(C(F)(F)F)cc(C)cc21 + O[N+](=O)[O-] -> CSC1CCCC(Br)N1CC1(Br)Cc2c1cc(C)c([N+](=O)[O-])c2C(F)(F)F + O | -0.912 |
| CSC1CCCC(Br)N1CC1(Br)Cc2c(C(F)(F)F)cc(C)cc21 + OO -> Cc1cc(C(F)(F)F)c2c(c1)C(Br)(CN1C(Br)CCCC1S(C)=O)C2 + O | -2.212 |
| CC(=O)N(S)C(=O)O + C -> CC + O=CN(S)C(=O)O | 0.417 |
| CC(=O)N(S)C(=O)O + O -> CC(=O)O + O=C(O)NS | -0.150 |
| OCc1c[nH]nn1 + O[N+](=O)[O-] -> O=[N+]([O-])c1[nH]nnc1CO + O | -1.024 |
| OCc1c[nH]nn1 + C -> CO + Cc1c[nH]nn1 | 0.190 |
| C#Cc1ccc(CO)nn1 + O[N+](=O)[O-] -> C#Cc1nnc(CO)cc1[N+](=O)[O-] + O | -0.906 |
| C#Cc1ccc(CO)nn1 + C -> C#C + Cc1ccc(CO)nn1 | 0.151 |